**Computed reaction enthalpies from bond strengths (gas phase, 298.15 K, bond dissociation enthalpies in kcal/mol, ±0.5 kcal/mol)**

O=CC1=CCCS1(=O)=O + chloromethane, CCl → acetaldehyde, CC=O + O=S1(=O)CCC=C1Cl: ΔH 1.8 kcal/mol
  broken: C-C in O=CC1=CCCS1(=O)=O 99.7, C-Cl in chloromethane, CCl 83.6
  formed: C-C in acetaldehyde, CC=O 84.4, C-Cl in O=S1(=O)CCC=C1Cl 97.1